Computed bonds broken and formed (gas phase, 298.15 K, bond dissociation enthalpies in kJ/mol, ±2 kJ/mol)

C=CCC1(C)OCCO1 + hydrogen chloride (Cl) → vinyl chloride (C=CCl) + CC1(C)OCCO1: ΔH 29.7 kJ/mol
  broken: C-C in C=CCC1(C)OCCO1 430.0, Cl-H in hydrogen chloride (Cl) 431.1
  formed: C-Cl in vinyl chloride (C=CCl) 396.0, C-H in CC1(C)OCCO1 435.4

BrC1CCCCO1 + water (O) → OC1CCCC(Br)O1 + hydrogen ([H][H]): ΔH 51.2 kJ/mol
  broken: C-H in BrC1CCCCO1 409.3, O-H in water (O) 496.4
  formed: C-O in OC1CCCC(Br)O1 419.1, H-H in hydrogen ([H][H]) 435.4

CCc1nc(S)cs1 + hydrogen peroxide (OO) → water (O) + OCCc1nc(S)cs1: ΔH -265.7 kJ/mol
  broken: H-C in CCc1nc(S)cs1 428.0, O-O in hydrogen peroxide (OO) 209.5
  formed: H-O in water (O) 496.4, C-O in OCCc1nc(S)cs1 406.8

C=CNC(N)C=C + hydrogen chloride (Cl) → C=CC(N)NC=CCl + hydrogen ([H][H]): ΔH 59.1 kJ/mol
  broken: C-H in C=CNC(N)C=C 476.2, Cl-H in hydrogen chloride (Cl) 431.1
  formed: C-Cl in C=CC(N)NC=CCl 412.8, H-H in hydrogen ([H][H]) 435.4

NCc1ncccc1S + water (O) → hydroxylamine (NO) + Cc1ncccc1S: ΔH 169.9 kJ/mol
  broken: N-C in NCc1ncccc1S 318.3, O-H in water (O) 496.4
  formed: N-O in hydroxylamine (NO) 265.9, C-H in Cc1ncccc1S 378.9